**Conformers (calculated, gas phase, atoms numbered as in the SMILES, hydrogens last, from a machine-learned potential, ±0.1 kcal/mol)**

**COCC(Br)(OC)OC**

conformer  shape                                                                      relative energy (kcal/mol)
1          C1-O2-C3-C4 -76°; O2-C3-C4-Br5 -166°; C3-C4-O6-C7 -46°; C3-C4-O8-C9 -174°  0.00
2          C1-O2-C3-C4 176°; O2-C3-C4-Br5 172°; C3-C4-O6-C7 45°; C3-C4-O8-C9 173°     1.01
3          C1-O2-C3-C4 -84°; O2-C3-C4-Br5 -175°; C3-C4-O6-C7 176°; C3-C4-O8-C9 59°    2.47
4          C1-O2-C3-C4 172°; O2-C3-C4-Br5 -59°; C3-C4-O6-C7 -174°; C3-C4-O8-C9 -61°   2.47
5          C1-O2-C3-C4 -77°; O2-C3-C4-Br5 -53°; C3-C4-O6-C7 173°; C3-C4-O8-C9 57°     3.64

**COCC(C)(OC)OC**

conformer  shape                                                                     relative energy (kcal/mol)
1          C1-O2-C3-C4 -180°; O2-C3-C4-C5 65°; C3-C4-O6-C7 -178°; C3-C4-O8-C9 -51°   0.00
2          C1-O2-C3-C4 85°; O2-C3-C4-C5 51°; C3-C4-O6-C7 -176°; C3-C4-O8-C9 -62°     1.06
3          C1-O2-C3-C4 176°; O2-C3-C4-C5 49°; C3-C4-O6-C7 59°; C3-C4-O8-C9 175°      1.28
4          C1-O2-C3-C4 93°; O2-C3-C4-C5 -172°; C3-C4-O6-C7 -177°; C3-C4-O8-C9 -59°   2.07
5          C1-O2-C3-C4 176°; O2-C3-C4-C5 -175°; C3-C4-O6-C7 -176°; C3-C4-O8-C9 -64°  2.73

**COCC(CC(N)=O)(OC)OC**

conformer  shape                                                                                                                        relative energy (kcal/mol)
1          C1-O2-C3-C4 -178°; O2-C3-C4-C5 67°; C3-C4-C5-C6 -172°; C4-C5-C6-N7 58°; C5-C6-N7-H20 -19°; hydrogen bond N7-H···O9 2.03 Å    0.00
2          C1-O2-C3-C4 173°; O2-C3-C4-C5 -64°; C3-C4-C5-C6 -58°; C4-C5-C6-N7 -39°; C5-C6-N7-H20 176°; hydrogen bond N7-H···O11 2.02 Å   0.40
3          C1-O2-C3-C4 85°; O2-C3-C4-C5 56°; C3-C4-C5-C6 -88°; C4-C5-C6-N7 81°; C5-C6-N7-H20 -22°; hydrogen bond N7-H···O2 1.99 Å       1.49
4          C1-O2-C3-C4 176°; O2-C3-C4-C5 -63°; C3-C4-C5-C6 104°; C4-C5-C6-N7 -70°; C5-C6-N7-H20 22°; hydrogen bond N7-H···O2 2.01 Å     1.80
5          C1-O2-C3-C4 -79°; O2-C3-C4-C5 -43°; C3-C4-C5-C6 -170°; C4-C5-C6-N7 60°; C5-C6-N7-H20 -175°; hydrogen bond N7-H···O11 2.05 Å  2.13

**COCC(CCCl)(OC)OC**

conformer  shape                                                                                        relative energy (kcal/mol)
1          C1-O2-C3-C4 80°; O2-C3-C4-C5 40°; C3-C4-C5-C6 54°; C4-C5-C6-Cl7 176°; C3-C4-O8-C9 57°        0.00
2          C1-O2-C3-C4 -89°; O2-C3-C4-C5 -54°; C3-C4-C5-C6 71°; C4-C5-C6-Cl7 165°; C3-C4-O8-C9 178°     0.82
3          C1-O2-C3-C4 -173°; O2-C3-C4-C5 51°; C3-C4-C5-C6 67°; C4-C5-C6-Cl7 -81°; C3-C4-O8-C9 58°      1.44
4          C1-O2-C3-C4 178°; O2-C3-C4-C5 48°; C3-C4-C5-C6 62°; C4-C5-C6-Cl7 176°; C3-C4-O8-C9 177°      2.03
5          C1-O2-C3-C4 -176°; O2-C3-C4-C5 -48°; C3-C4-C5-C6 -41°; C4-C5-C6-Cl7 -67°; C3-C4-O8-C9 -177°  2.23

**COCC(CCF)(OC)OC**

conformer  shape                                                                                        relative energy (kcal/mol)
1          C1-O2-C3-C4 -170°; O2-C3-C4-C5 62°; C3-C4-C5-C6 65°; C4-C5-C6-F7 -77°; C3-C4-O8-C9 -49°      0.00
2          C1-O2-C3-C4 -81°; O2-C3-C4-C5 -41°; C3-C4-C5-C6 -54°; C4-C5-C6-F7 -174°; C3-C4-O8-C9 -57°    1.36
3          C1-O2-C3-C4 -177°; O2-C3-C4-C5 -45°; C3-C4-C5-C6 -55°; C4-C5-C6-F7 -176°; C3-C4-O8-C9 -176°  1.37
4          C1-O2-C3-C4 178°; O2-C3-C4-C5 -66°; C3-C4-C5-C6 149°; C4-C5-C6-F7 176°; C3-C4-O8-C9 50°      1.74
5          C1-O2-C3-C4 96°; O2-C3-C4-C5 -170°; C3-C4-C5-C6 -59°; C4-C5-C6-F7 75°; C3-C4-O8-C9 179°      2.49

**COCC(CCN)(OC)OC**

conformer  shape                                                                                                                      relative energy (kcal/mol)
1          C1-O2-C3-C4 177°; O2-C3-C4-C5 -77°; C3-C4-C5-C6 46°; C4-C5-C6-N7 62°; C5-C6-N7-H21 55°                                     0.00
2          C1-O2-C3-C4 180°; O2-C3-C4-C5 75°; C3-C4-C5-C6 -58°; C4-C5-C6-N7 -173°; C5-C6-N7-H21 -59°                                  1.21
3          C1-O2-C3-C4 -80°; O2-C3-C4-C5 -42°; C3-C4-C5-C6 -52°; C4-C5-C6-N7 -174°; C5-C6-N7-H21 -173°                                1.25
4          C1-O2-C3-C4 -171°; O2-C3-C4-C5 -51°; C3-C4-C5-C6 -52°; C4-C5-C6-N7 90°; C5-C6-N7-H21 -37°; hydrogen bond N7-H···O2 2.17 Å  2.24
5          C1-O2-C3-C4 85°; O2-C3-C4-C5 53°; C3-C4-C5-C6 -72°; C4-C5-C6-N7 -161°; C5-C6-N7-H21 -180°                                  2.24